Computed conformers (gas phase, atoms numbered as in the SMILES, hydrogens last, ±0.4 kJ/mol)

**CCOc1nccc(SC)n1**

conformer,shape,energy above the lowest (kJ/mol)
1,C1-C2-O3-C4 -180°; C2-O3-C4-N5 0°; C7-C8-S9-C10 179°,0.0
2,C1-C2-O3-C4 -81°; C2-O3-C4-N5 -1°; C7-C8-S9-C10 179°,1.7
3,C1-C2-O3-C4 180°; C2-O3-C4-N5 -180°; C7-C8-S9-C10 180°,3.4
4,C1-C2-O3-C4 81°; C2-O3-C4-N5 -179°; C7-C8-S9-C10 179°,5.1

**CCOc1ncccc1[C@@H](C)[C@@H](N)[Si](C)(C)CCOC(F)(F)F**

conformer,shape,energy above the lowest (kJ/mol)
1,C1-C2-O3-C4 175°; C2-O3-C4-N5 3°; C8-C9-C10-C11 -50°; C9-C10-C12-N13 -65°; C10-C12-N13-H37 -59°,0.0
2,C1-C2-O3-C4 82°; C2-O3-C4-N5 1°; C8-C9-C10-C11 -43°; C9-C10-C12-N13 -58°; C10-C12-N13-H37 62°,0.5
3,C1-C2-O3-C4 178°; C2-O3-C4-N5 4°; C8-C9-C10-C11 -32°; C9-C10-C12-N13 28°; C10-C12-N13-H37 -67°,6.9
4,C1-C2-O3-C4 -180°; C2-O3-C4-N5 -1°; C8-C9-C10-C11 116°; C9-C10-C12-N13 49°; C10-C12-N13-H37 54°,9.7
5,C1-C2-O3-C4 81°; C2-O3-C4-N5 2°; C8-C9-C10-C11 -14°; C9-C10-C12-N13 161°; C10-C12-N13-H37 -59°,9.9